# Heats of reaction, calculated (isolated molecules, 298.15 K, from a machine-learned potential, ±0.04 eV)

reaction: type, reaction enthalpy (eV)
CNC1(NO)CN1 + ClCl (chlorine) -> ONC1(NCCl)CN1 + Cl (hydrogen chloride): chlorination of a saturated carbon, -1.477
CNC1(NO)CN1 + ClCl (chlorine) -> CNC1(NO)NC1Cl + Cl (hydrogen chloride): chlorination of a saturated carbon, -1.306
CNC1(OC2CCC2CN)CCNC1 + C (methane) -> CN (methylamine) + CNC1(OC2CCC2C)CCNC1: exchange of groups with methane, 0.217
CNC1(OC2CCC2CN)CCNC1 + [H][H] (hydrogen) -> CCC(CN)COC1(NC)CCNC1: opening of the four-membered ring with hydrogen, -1.230
CNC1(OC2CCC2CN)CCNC1 + [H][H] (hydrogen) -> CCC(CCN)OC1(NC)CCNC1: opening of the four-membered ring with hydrogen, -1.286
CNC1(OC2CCC2CN)CCNC1 + ClCl (chlorine) -> CNC1(OC2CCC2CN)CNCC1Cl + Cl (hydrogen chloride): chlorination of a saturated carbon, -1.250
CNC1(S(C)(=O)=O)SC(OC)CC1CN + C (methane) -> CN (methylamine) + CNC1(S(C)(=O)=O)SC(OC)CC1C: exchange of groups with methane, 0.231
CNC1(S(C)(=O)=O)SC(OC)CC1CN + OO (hydrogen peroxide) -> CNC1(S(C)(=O)=O)C(CN)CC(OC)S1=O + O (water): oxidation of the sulfur atom with hydrogen peroxide, -1.886
CNC1(S(C)(=O)=O)SC(OC)CC1CN + ClCl (chlorine) -> CNC1(S(C)(=O)=O)SC(OC)C(Cl)C1CN + Cl (hydrogen chloride): chlorination of a saturated carbon, -1.213
CNC1(S(C)(=O)=O)SC(OC)CC1CN + ClCl (chlorine) -> CNC1(S(=O)(=O)CCl)SC(OC)CC1CN + Cl (hydrogen chloride): chlorination of a saturated carbon, -0.895
CNC1(S(N)(=O)=O)CCCCC(NOC(C)=O)C1 + ClCl (chlorine) -> CNC1(S(N)(=O)=O)CC(Cl)CCC(NOC(C)=O)C1 + Cl (hydrogen chloride): chlorination of a saturated carbon, -1.342
CNC1(S(N)(=O)=O)CCCCC(NOC(C)=O)C1 + C (methane) -> CC (ethane) + CNC1(S(N)(=O)=O)CCCCC(NOC=O)C1: exchange of groups with methane, 0.550
CNC1(S(N)(=O)=O)CCCCC(NOC(C)=O)C1 + ClCl (chlorine) -> CNC1(S(N)(=O)=O)CCCCC(NOC(=O)CCl)C1 + Cl (hydrogen chloride): chlorination of a saturated carbon, -0.909